**Conformers (calculated, gas phase, atoms numbered as in the SMILES, hydrogens last, ±0.4 kJ/mol)**

CCOC(=O)[C@@H](O)[N+](=O)[O-]

conformer: shape | energy above the lowest (kJ/mol)
- 1: C1-C2-O3-C4 -82°; C2-O3-C4-O5 -4°; O3-C4-C6-O7 170°; C4-C6-O7-H17 25°; C4-C6-N8-O9 101°; hydrogen bond O7-H···O5 2.14 Å | 0.00
- 2: C1-C2-O3-C4 -178°; C2-O3-C4-O5 -2°; O3-C4-C6-O7 171°; C4-C6-O7-H17 24°; C4-C6-N8-O9 -78°; hydrogen bond O7-H···O5 2.13 Å | 0.26
- 3: C1-C2-O3-C4 83°; C2-O3-C4-O5 -1°; O3-C4-C6-O7 172°; C4-C6-O7-H17 24°; C4-C6-N8-O9 -77°; hydrogen bond O7-H···O5 2.13 Å | 1.08
- 4: C1-C2-O3-C4 82°; C2-O3-C4-O5 2°; O3-C4-C6-O7 -56°; C4-C6-O7-H17 65°; C4-C6-N8-O9 68° | 8.17
- 5: C1-C2-O3-C4 178°; C2-O3-C4-O5 0°; O3-C4-C6-O7 -59°; C4-C6-O7-H17 68°; C4-C6-N8-O9 -108° | 8.46

CCOc1cnccc1/C=C/N1CCCCCN1

- 1: C1-C2-O3-C4 -180°; C2-O3-C4-C5 -1°; C8-C9-C10-C11 -20°; C10-C11-N12-C13 167° | 0.00
- 2: C1-C2-O3-C4 179°; C2-O3-C4-C5 3°; C8-C9-C10-C11 19°; C10-C11-N12-C13 -8° | 2.75
- 3: C1-C2-O3-C4 173°; C2-O3-C4-C5 97°; C8-C9-C10-C11 -19°; C10-C11-N12-C13 -175° | 3.55
- 4: C1-C2-O3-C4 177°; C2-O3-C4-C5 99°; C8-C9-C10-C11 -22°; C10-C11-N12-C13 167° | 5.27
- 5: C1-C2-O3-C4 178°; C2-O3-C4-C5 2°; C8-C9-C10-C11 14°; C10-C11-N12-C13 -169° | 14.55

CNc1nn[nH]c1CC[C@@H](C(=O)OC)c1onc([P@](C)CF)c1C

- 1: C1-N2-C3-N4 11°; N6-C7-C8-C9 136°; C7-C8-C9-C10 -51°; C8-C9-C10-C11 -174°; C9-C10-C11-O12 -7° | 0.00
- 2: C1-N2-C3-N4 0°; N6-C7-C8-C9 101°; C7-C8-C9-C10 -43°; C8-C9-C10-C11 -59°; C9-C10-C11-O12 35° | 4.77
- 3: C1-N2-C3-N4 -135°; N6-C7-C8-C9 -113°; C7-C8-C9-C10 68°; C8-C9-C10-C11 -100°; C9-C10-C11-O12 -137° | 6.11
- 4: C1-N2-C3-N4 -99°; N6-C7-C8-C9 56°; C7-C8-C9-C10 64°; C8-C9-C10-C11 165°; C9-C10-C11-O12 16° | 9.41
- 5: C1-N2-C3-N4 117°; N6-C7-C8-C9 108°; C7-C8-C9-C10 172°; C8-C9-C10-C11 170°; C9-C10-C11-O12 101° | 10.79

C#C[C@@H]1CC[C@H](SC)C1

- 1: C5-C6-S7-C8 177° | 0.00
- 2: C5-C6-S7-C8 -63° | 1.21
- 3: C5-C6-S7-C8 -56° | 1.80
- 4: C5-C6-S7-C8 66° | 2.03